# Calculated heats of reaction (isolated molecules, 298.15 K, from a machine-learned potential, ±0.03 eV)

reaction: reaction enthalpy (eV) | Gibbs energy of reaction (eV)
ONC1CCCCSC1 + OO (hydrogen peroxide) = O=S1CCCCC(NO)C1 + O (water): -2.218 | -2.147
ONC1CCCNC1 + ClCl (chlorine) = ONC1CNCCC1Cl + Cl (hydrogen chloride): -1.415 | -1.380